## Vibrations (computed, gas phase, harmonic)

### Clc1ccc(Cl)c(CO[C@@]2(Cl)CCS2)c1, C10H9Cl3OS

Vibrational wavenumbers, cm⁻¹: 14, 35, 62, 94, 101, 140, 145, 195, 206, 245, 262, 305, 332, 347, 380, 418, 443, 470, 515, 548, 563, 628, 630, 704, 708, 742, 796, 830, 865, 903, 912, 950, 965, 990, 1026, 1042, 1065, 1089, 1121, 1144, 1159, 1194, 1221, 1233, 1260, 1275, 1282, 1296, 1308, 1413, 1432, 1476, 1500, 1500, 1506, 1614, 1640, 3016, 3074, 3086, 3095, 3152, 3167, 3208, 3222, 3232
Zero-point energy: 106.5 kcal/mol
Entropy at 298.15 K (vibrations below 60 cm^-1 counted as 60): 514.7 J/(mol K)
Rotational constants (GHz): 0.512, 0.223, 0.176

### CC(C)/C(O)=C/C(=O)CC=O, C8H12O3

Vibrational wavenumbers, cm⁻¹: 23, 35, 77, 111, 124, 167, 220, 236, 256, 277, 293, 337, 365, 434, 482, 577, 654, 719, 755, 793, 805, 869, 940, 942, 962, 968, 982, 1028, 1067, 1103, 1134, 1149, 1185, 1213, 1240, 1314, 1345, 1363, 1401, 1402, 1409, 1421, 1456, 1484, 1495, 1499, 1510, 1522, 1644, 1674, 1781, 2972, 3044, 3045, 3054, 3064, 3122, 3124, 3130, 3134, 3144, 3157, 3229
Zero-point energy: 119.3 kcal/mol
Entropy at 298.15 K (vibrations below 60 cm^-1 counted as 60): 456.3 J/(mol K)
Rotational constants (GHz): 2.534, 0.464, 0.441

### C=CC/C=C/[C@@H](O)CC(C)=O, C9H14O2

Vibrational wavenumbers, cm⁻¹: 28, 38, 61, 81, 101, 113, 114, 190, 229, 294, 332, 363, 379, 440, 459, 509, 552, 587, 640, 706, 804, 839, 864, 888, 934, 935, 955, 983, 998, 1014, 1022, 1076, 1098, 1134, 1170, 1194, 1225, 1241, 1265, 1295, 1319, 1326, 1335, 1361, 1388, 1403, 1434, 1454, 1456, 1473, 1482, 1486, 1690, 1729, 1761, 2990, 3026, 3030, 3046, 3073, 3076, 3117, 3136, 3141, 3150, 3165, 3179, 3236, 3787
Zero-point energy: 133.5 kcal/mol
Entropy at 298.15 K (vibrations below 60 cm^-1 counted as 60): 477.7 J/(mol K)
Rotational constants (GHz): 2.783, 0.374, 0.358

### C=CC/C=C\[C@@H](O)CC(C)=O, C9H14O2

Vibrational wavenumbers, cm⁻¹: 27, 50, 53, 84, 108, 119, 144, 212, 232, 299, 329, 404, 420, 462, 491, 545, 568, 595, 612, 647, 750, 830, 863, 897, 936, 944, 958, 985, 998, 1005, 1028, 1072, 1094, 1110, 1128, 1195, 1208, 1243, 1261, 1285, 1326, 1346, 1349, 1385, 1399, 1411, 1439, 1449, 1467, 1473, 1485, 1485, 1688, 1714, 1758, 3012, 3026, 3031, 3046, 3061, 3077, 3116, 3144, 3153, 3155, 3165, 3177, 3240, 3782
Zero-point energy: 133.7 kcal/mol
Entropy at 298.15 K (vibrations below 60 cm^-1 counted as 60): 470.6 J/(mol K)
Rotational constants (GHz): 1.463, 0.672, 0.516

### NS(=O)(=O)C[C@@](O)(C/N=C/C1CCCCCCC1)c1nnsn1, C13H23N5O3S2

Vibrational wavenumbers, cm⁻¹: 17, 22, 27, 49, 54, 63, 83, 103, 116, 127, 159, 174, 215, 228, 245, 246, 266, 286, 302, 311, 322, 332, 353, 368, 399, 402, 421, 431, 463, 476, 488, 508, 522, 554, 558, 571, 579, 593, 621, 727, 740, 754, 769, 778, 783, 806, 822, 842, 858, 878, 879, 893, 907, 934, 944, 969, 979, 985, 1007, 1011, 1036, 1037, 1089, 1091, 1115, 1130, 1136, 1141, 1148, 1160, 1162, 1173, 1188, 1214, 1232, 1255, 1260, 1262, 1274, 1299, 1301, 1304, 1311, 1315, 1337, 1344, 1364, 1377, 1381, 1387, 1393, 1400, 1401, 1405, 1410, 1418, 1434, 1457, 1486, 1489, 1492, 1495, 1499, 1500, 1508, 1510, 1521, 1589, 1717, 3010, 3013, 3016, 3022, 3027, 3027, 3028, 3033, 3040, 3051, 3062, 3064, 3070, 3073, 3075, 3080, 3084, 3085, 3098, 3136, 3285, 3609, 3641
Zero-point energy: 238.6 kcal/mol
Entropy at 298.15 K (vibrations below 60 cm^-1 counted as 60): 657.1 J/(mol K)
Rotational constants (GHz): 0.419, 0.116, 0.099

### NS(=O)(=O)C[C@@](O)(C/N=C\C1CCCCCCC1)c1nnsn1, C13H23N5O3S2

Vibrational wavenumbers, cm⁻¹: 13, 26, 34, 43, 55, 70, 75, 81, 123, 143, 167, 182, 189, 210, 218, 225, 245, 264, 276, 294, 297, 317, 339, 358, 382, 387, 417, 448, 460, 486, 498, 504, 512, 516, 542, 552, 604, 631, 653, 660, 676, 722, 773, 782, 786, 792, 822, 834, 853, 873, 884, 890, 913, 925, 949, 962, 979, 986, 1002, 1010, 1023, 1038, 1067, 1106, 1113, 1116, 1119, 1128, 1136, 1148, 1167, 1179, 1192, 1205, 1221, 1230, 1253, 1262, 1265, 1270, 1302, 1305, 1306, 1336, 1354, 1362, 1368, 1372, 1380, 1389, 1394, 1396, 1398, 1409, 1412, 1424, 1425, 1443, 1473, 1485, 1489, 1497, 1498, 1499, 1506, 1510, 1528, 1575, 1716, 3010, 3013, 3018, 3020, 3023, 3032, 3043, 3048, 3051, 3057, 3063, 3070, 3072, 3076, 3080, 3084, 3085, 3095, 3102, 3150, 3514, 3635, 3717
Zero-point energy: 238.4 kcal/mol
Entropy at 298.15 K (vibrations below 60 cm^-1 counted as 60): 664.7 J/(mol K)
Rotational constants (GHz): 0.376, 0.121, 0.112